Conformers (computed, gas phase, atoms numbered as in the SMILES, hydrogens last, machine-learned potential, ±0.4 kJ/mol)

S=C(Nc1cccs1)NC1CCC1

conformer: shape | energy above the lowest (kJ/mol)
1: S1-C2-N3-C4 171°; C2-N3-C4-C5 81°; S1-C2-N9-C10 -4°; C2-N9-C10-C11 172° | 0.0
2: S1-C2-N3-C4 -172°; C2-N3-C4-C5 -86°; S1-C2-N9-C10 -2°; C2-N9-C10-C11 -85° | 0.1
3: S1-C2-N3-C4 173°; C2-N3-C4-C5 84°; S1-C2-N9-C10 1°; C2-N9-C10-C11 -79° | 5.8
4: S1-C2-N3-C4 -1°; C2-N3-C4-C5 -179°; S1-C2-N9-C10 180°; C2-N9-C10-C11 178° | 13.7

S=C(Nc1ccncc1)Nc1ccco1

1: S1-C2-N3-C4 -1°; C2-N3-C4-C5 12°; S1-C2-N10-C11 171°; C2-N10-C11-C12 84° | 0.0
2: S1-C2-N3-C4 -167°; C2-N3-C4-C5 -151°; S1-C2-N10-C11 4°; C2-N10-C11-C12 -1° | 3.1
3: S1-C2-N3-C4 -152°; C2-N3-C4-C5 -162°; S1-C2-N10-C11 -150°; C2-N10-C11-C12 34° | 4.1
4: S1-C2-N3-C4 -158°; C2-N3-C4-C5 -157°; S1-C2-N10-C11 -151°; C2-N10-C11-C12 -152° | 7.2
5: S1-C2-N3-C4 -7°; C2-N3-C4-C5 147°; S1-C2-N10-C11 -4°; C2-N10-C11-C12 -1° | 14.3

[SiH3]NC(=S)NCl

1: Si1-N2-C3-S4 -1°; N2-C3-N5-Cl6 25° | 0.0
2: Si1-N2-C3-S4 -157°; N2-C3-N5-Cl6 42° | 20.2
3: Si1-N2-C3-S4 -1°; N2-C3-N5-Cl6 169° | 22.1
4: Si1-N2-C3-S4 158°; N2-C3-N5-Cl6 -174° | 33.0

[SiH3]NC(=S)Nc1ccccc1

1: Si1-N2-C3-S4 0°; N2-C3-N5-C6 2°; C3-N5-C6-C7 53° | 0.0
2: Si1-N2-C3-S4 0°; N2-C3-N5-C6 -178°; C3-N5-C6-C7 143° | 11.9
3: Si1-N2-C3-S4 148°; N2-C3-N5-C6 -32°; C3-N5-C6-C7 -44° | 20.9
4: Si1-N2-C3-S4 -159°; N2-C3-N5-C6 -179°; C3-N5-C6-C7 46° | 23.7

[SiH3]NC(=S)Nc1cccs1

1: Si1-N2-C3-S4 0°; N2-C3-N5-C6 3°; C3-N5-C6-C7 -80° | 0.0
2: Si1-N2-C3-S4 0°; N2-C3-N5-C6 0°; C3-N5-C6-C7 -180° | 15.0
3: Si1-N2-C3-S4 1°; N2-C3-N5-C6 -179°; C3-N5-C6-C7 -14° | 18.8
4: Si1-N2-C3-S4 -154°; N2-C3-N5-C6 24°; C3-N5-C6-C7 -119° | 18.9
5: Si1-N2-C3-S4 -158°; N2-C3-N5-C6 -178°; C3-N5-C6-C7 180° | 24.9

C=C(C)NCC(=O)O

1: C1-C2-N4-C5 14°; C2-N4-C5-C6 165°; N4-C5-C6-O7 -12°; C5-C6-O8-H17 178° | 0.0
2: C1-C2-N4-C5 -15°; C2-N4-C5-C6 -68°; N4-C5-C6-O7 -24°; C5-C6-O8-H17 177° | 4.1
3: C1-C2-N4-C5 -13°; C2-N4-C5-C6 -62°; N4-C5-C6-O7 147°; C5-C6-O8-H17 -179° | 6.1
4: C1-C2-N4-C5 18°; C2-N4-C5-C6 -86°; N4-C5-C6-O7 164°; C5-C6-O8-H17 5° | 6.5
5: C1-C2-N4-C5 12°; C2-N4-C5-C6 172°; N4-C5-C6-O7 156°; C5-C6-O8-H17 -179° | 9.1